## Reaction enthalpies from bond strengths (calculated, isolated molecules, 298.15 K, bond dissociation enthalpies in kJ/mol, ±3 kJ/mol)

O=C(NC1CCNCC1)c1ccco1 + Cl (hydrogen chloride) → O=C(Cl)c1ccco1 + NC1CCNCC1
Broken: C-N in O=C(NC1CCNCC1)c1ccco1 417.7, Cl-H in Cl (hydrogen chloride) 431.1
Formed: C-Cl in O=C(Cl)c1ccco1 350.6, N-H in NC1CCNCC1 419.8
ΔH = 848.8 - 770.4 = 78.4 kJ/mol